Geometry and vibrations of CNc1nccn1C(=O)Oc1nc(NN)cn1/C=N\O, C9H12N8O3 (computed, gas phase, Å, at the energy minimum)

Vibrational wavenumbers, cm⁻¹: 15, 26, 40, 56, 70, 106, 108, 123, 134, 136, 149, 181, 198, 242, 263, 283, 300, 311, 344, 391, 413, 419, 468, 469, 511, 566, 586, 602, 607, 653, 671, 676, 691, 722, 739, 749, 765, 787, 804, 872, 888, 888, 906, 911, 936, 960, 1032, 1046, 1109, 1113, 1142, 1163, 1173, 1190, 1213, 1225, 1242, 1314, 1318, 1342, 1352, 1356, 1390, 1416, 1423, 1463, 1478, 1491, 1505, 1524, 1558, 1588, 1604, 1656, 1662, 1692, 1732, 1821, 3040, 3116, 3157, 3235, 3265, 3314, 3347, 3438, 3560, 3595, 3630, 3841
Zero-point energy: 152.4 kcal/mol
Entropy at 298.15 K (vibrations below 60 cm^-1 counted as 60): 594.1 J/(mol K)
Rotational constants (GHz): 0.623, 0.169, 0.155

32
CNc1nccn1C(=O)Oc1nc(NN)cn1/C=N\O
C 0.57 -4.36 -2.80
N 0.50 -3.20 -1.93
C 0.35 -3.39 -0.61
N 0.43 -4.53 0.02
C 0.26 -4.22 1.37
C 0.05 -2.90 1.56
N 0.11 -2.33 0.27
C -0.07 -1.02 -0.08
O -0.08 -0.59 -1.20
O -0.21 -0.25 1.03
C -0.54 1.05 0.78
N -1.75 1.50 0.70
C -1.59 2.85 0.50
N -2.71 3.64 0.31
N -2.56 5.03 0.52
C -0.27 3.21 0.49
N 0.43 2.01 0.67
C 1.79 1.73 0.74
N 2.79 2.50 0.65
O 2.44 3.84 0.43
H 1.39 -5.00 -2.49
H -0.35 -4.95 -2.76
H 0.73 -4.02 -3.81
H 0.20 -2.31 -2.30
H 0.28 -4.99 2.12
H -0.13 -2.30 2.43
H -3.52 3.28 0.80
H -1.89 5.20 1.26
H -2.20 5.43 -0.33
H 0.23 4.14 0.35
H 2.02 0.69 0.92
H 3.30 4.27 0.37